Calculated proton affinities (isolated molecules, 298.15 K, ±0.02 eV)

**C#Cc1cccc2cc(OC)[nH]c12**

ion formed: atom; proton affinity (eV)
C#Cc1cccc2cc([OH+]C)[nH]c12: O; 7.754

**C#Cc1cccc2cc(S(C)(=O)=O)[nH]c12**

C#Cc1cccc2cc(S(C)(=O)=[OH+])[nH]c12: O; 8.511

**C#Cc1cccc2cc(SC)[nH]c12**

C#Cc1cccc2cc([SH+]C)[nH]c12: S; 8.567